Enthalpies of homolysis (computed, gas phase, 298.15 K, some bonds left out, machine-learned potential, ±0.4 kcal/mol)

c1cc(C2CC2)cs1:

bond	radicals formed	enthalpy of homolysis (kcal/mol)
C-H	[c]1sccc1C1CC1 + [H]	117.5
C-H	[c]1cc(C2CC2)cs1 + [H]	117.0
C-C	[c]1ccsc1 + [CH]1CC1	114.6
C-H	[c]1cscc1C1CC1 + [H]	114.4
C-H	[CH]1CC1c1ccsc1 + [H]	107.8
C-H	c1cc([C]2CC2)cs1 + [H]	97.9

Nc1nccnn1:

bond	radicals formed	enthalpy of homolysis (kcal/mol)
C-N	[NH2] + [c]1nccnn1	112.4
C-H	Nc1nc[c]nn1 + [H]	110.6
C-H	Nc1n[c]cnn1 + [H]	105.0
N-H	[NH]c1nccnn1 + [H]	104.1

COC(=O)C(N)O:

bond	radicals formed	enthalpy of homolysis (kcal/mol)
O-H	COC(=O)C(N)[O] + [H]	108.9
N-H	COC(=O)C([NH])O + [H]	103.2
C-O	C[O] + NC(O)[C]=O	101.9
C-H	[CH2]OC(=O)C(N)O + [H]	100.0
C-C	CO[C]=O + N[CH]O	88.4
C-O	COC(=O)[CH]N + [OH]	80.2
C-H	COC(=O)[C](N)O + [H]	78.3
C-N	COC(=O)[CH]O + [NH2]	75.6

CCOC(=O)C(O)F:

bond	radicals formed	enthalpy of homolysis (kcal/mol)
O-H	CCOC(=O)C([O])F + [H]	108.7
C-H	[CH2]COC(=O)C(O)F + [H]	103.1
C-O	CC[O] + O=[C]C(O)F	102.7
C-F	CCOC(=O)[CH]O + [F]	102.6
C-H	C[CH]OC(=O)C(O)F + [H]	98.6
C-O	CCOC(=O)[CH]F + [OH]	98.0
C-H	CCOC(=O)[C](O)F + [H]	93.6
C-C	[CH3] + [CH2]OC(=O)C(O)F	91.5
C-C	CCO[C]=O + O[CH]F	90.5

O=Cc1nnon1:

bond	radicals formed	enthalpy of homolysis (kcal/mol)
C-C	[CH]=O + [c]1nnon1	102.5
C-H	O=[C]c1nnon1 + [H]	92.8

NC(=O)CNC(=O)CS:

bond	radicals formed	enthalpy of homolysis (kcal/mol)
N-H	[NH]C(=O)CNC(=O)CS + [H]	114.3
N-H	NC(=O)C[N]C(=O)CS + [H]	110.3
C-N	[NH2] + O=[C]CNC(=O)CS	101.2
C-N	[NH]CC(N)=O + O=[C]CS	97.4
C-N	[CH2]C(N)=O + [NH]C(=O)CS	95.8
C-H	NC(=O)CNC(=O)[CH]S + [H]	90.4
S-H	NC(=O)CNC(=O)C[S] + [H]	87.1
C-H	NC(=O)[CH]NC(=O)CS + [H]	86.7
C-C	NC(=O)CN[C]=O + [CH2]S	83.0
C-C	N[C]=O + [CH2]NC(=O)CS	82.1
C-S	[CH2]C(=O)NCC(N)=O + [SH]	71.3